# Computed reaction energies (isolated molecules, 298.15 K, ±4 kJ/mol)

reaction: ΔH (kJ/mol)
- NC(=O)C(=O)c1ccccc1NS(=O)(=O)C1CCCCC1 + ClCl = NC(=O)C(=O)c1ccccc1NS(=O)(=O)C1CCCC(Cl)C1 + Cl: -128
- NC(=O)C(=O)c1ccccc1NS(=O)(=O)C1CCCCC1 + O = NC(=O)C(O)(O)c1ccccc1NS(=O)(=O)C1CCCCC1: -21
- NC(=O)C(=O)c1ccccc1NS(=O)(=O)C1CCCCC1 + O = N + O=C(O)C(=O)c1ccccc1NS(=O)(=O)C1CCCCC1: 14
- NC(=O)C(=O)c1ccccc1NS(=O)(=O)C1CCCCC1 + [H][H] = NC(=O)C(O)c1ccccc1NS(=O)(=O)C1CCCCC1: -77
- NC(=O)C(=O)c1ccccc1NS(=O)(=O)C1CCCCC1 + CO = COC(O)(C(N)=O)c1ccccc1NS(=O)(=O)C1CCCCC1: -37
- NC(=O)C(=O)c1ccccc1NS(=O)(=O)C1CCCCC1 + NO = NC(=O)C(=NO)c1ccccc1NS(=O)(=O)C1CCCCC1 + O: -48
- NC(=O)C(=O)c1ccccc1NS(=O)(=O)C1CCCCC1 + C = CC(=O)c1ccccc1NS(=O)(=O)C1CCCCC1 + NC=O: 10
- NC(=O)C(=O)c1ccccc1NS(=O)(=O)C1CCCCC1 + O[N+](=O)[O-] = NC(=O)C(=O)c1ccc([N+](=O)[O-])cc1NS(=O)(=O)C1CCCCC1 + O: -125
- NC(=O)C(CCO)Oc1nnno1 = NC(=O)C(CC=O)Oc1nnno1 + [H][H]: 80
- NC(=O)C(CCO)Oc1nnno1 + C = CC(CCO)Oc1nnno1 + NC=O: 25
- NC(=O)C(CCO)Oc1nnno1 = C=CC(Oc1nnno1)C(N)=O + O: 53
- NC(=O)C(CCO)Oc1nnno1 + C = CC(Oc1nnno1)C(N)=O + CCO: 17
- NC(=O)C(CCO)Oc1nnno1 + ClCl = NC(=O)C(CC(O)Cl)Oc1nnno1 + Cl: -129
- NC(=O)C(CCO)Oc1nnno1 + ClCl = NC(=O)C(Oc1nnno1)C(Cl)CO + Cl: -108
- NC(=O)C(CCO)Oc1nnno1 + O = N + O=C(O)C(CCO)Oc1nnno1: 18
- NC(=O)C(CO)c1nnon1 + ClCl = NC(=O)C(Cl)(CO)c1nnon1 + Cl: -107
- NC(=O)C(CO)c1nnon1 + ClCl = NC(=O)C(c1nnon1)C(O)Cl + Cl: -140
- NC(=O)C(CO)c1nnon1 = NC(=O)C(C=O)c1nnon1 + [H][H]: 91
- NC(=O)C(CO)c1nnon1 + O = N + O=C(O)C(CO)c1nnon1: 15
- NC(=O)C(CO)c1nnon1 = C=C(C(N)=O)c1nnon1 + O: 30
- NC(=O)C(CO)c1nnon1 + C = CC(N)=O + OCCc1nnon1: 12
- NC(=O)C(CO)c1nnon1 + C = Cc1nnon1 + NC(=O)CCO: 0
- NC(=O)C(Cc1cnnnc1)c1nnns1 + ClCl = NC(=O)C(Cl)(Cc1cnnnc1)c1nnns1 + Cl: -103
- NC(=O)C(Cc1cnnnc1)c1nnns1 + O[N+](=O)[O-] = NC(=O)C(Cc1cnnnc1[N+](=O)[O-])c1nnns1 + O: -103
- NC(=O)C(Cc1cnnnc1)c1nnns1 + O = N + O=C(O)C(Cc1cnnnc1)c1nnns1: 19
- NC(=O)C(Cc1cnnnc1)c1nnns1 + C = CC(N)=O + c1nnncc1CCc1nnns1: 16
- NC(=O)C(Cc1cnnnc1)c1nnns1 + ClCl = NC(=O)C(Cc1cnnnc1Cl)c1nnns1 + Cl: -127
- NC(=O)C(Cc1cnnnc1)c1nnns1 + C = Cc1nnns1 + NC(=O)CCc1cnnnc1: 8
- NC(=O)C(Cc1cnnnc1)c1nnns1 + ClCl = NC(=O)C(c1nnns1)C(Cl)c1cnnnc1 + Cl: -109
- NC(=O)C(F)(F)c1nnc(CCO)nc1C=O + O = N + O=Cc1nc(CCO)nnc1C(F)(F)C(=O)O: 24
- NC(=O)C(F)(F)c1nnc(CCO)nc1C=O + C = CC(F)(F)c1nnc(CCO)nc1C=O + NC=O: 4
- NC(=O)C(F)(F)c1nnc(CCO)nc1C=O + O = NC(=O)C(F)(F)c1nnc(CCO)nc1C(O)O: -30
- NC(=O)C(F)(F)c1nnc(CCO)nc1C=O + ClCl = NC(=O)C(F)(F)c1nnc(CC(O)Cl)nc1C=O + Cl: -136
- NC(=O)C(F)(F)c1nnc(CCO)nc1C=O + OO = NC(=O)C(F)(F)c1nnc(CCO)nc1C(=O)O + O: -358
- NC(=O)C(F)(F)c1nnc(CCO)nc1C=O = C=Cc1nnc(C(F)(F)C(N)=O)c(C=O)n1 + O: 37
- NC(=O)C(F)(F)c1nnc(CCO)nc1C=O + C#N = N#CC(O)c1nc(CCO)nnc1C(F)(F)C(N)=O: -62
- NC(=O)C(F)(F)c1nnc(CCO)nc1C=O + [H][H] = NC(=O)C(F)(F)c1nnc(CCO)nc1CO: -97
- NC(=O)C(F)(F)c1nnn[nH]1 + C = CC(N)=O + FC(F)c1nnn[nH]1: 11
- NC(=O)C(F)(F)c1nnn[nH]1 + O = N + O=C(O)C(F)(F)c1nnn[nH]1: 35
- NC(=O)C(F)(F)c1nnn[nH]1 + C = Cc1nnn[nH]1 + NC(=O)C(F)F: 2